**Calculated enthalpies of homolysis of CSCC=Cc1cccc(Cl)c1 (gas phase, 298.15 K, from a machine-learned potential, ±0.5 kcal/mol)**

bond: radicals formed; enthalpy of homolysis (kcal/mol)
C-S: methyl radical, [CH3] + [S]CC=Cc1cccc(Cl)c1; 75.1
C-S: C[S] + [CH2]C=Cc1cccc(Cl)c1; 55.1
C-C: [CH2]SC + [CH]=Cc1cccc(Cl)c1; 94.7
C-C: [CH]=CCSC + Clc1c[c]ccc1; 117.3
C-Cl: CSCC=Cc1c[c]ccc1 + chlorine atom, [Cl]; 96.8
C-H: [CH2]SCC=Cc1cccc(Cl)c1 + hydrogen atom, [H]; 94.2
C-H: CS[CH]C=Cc1cccc(Cl)c1 + hydrogen atom, [H]; 78.4
C-H: CSC[C]=Cc1cccc(Cl)c1 + hydrogen atom, [H]; 109.3
C-H: CSCC=[C]c1cccc(Cl)c1 + hydrogen atom, [H]; 104.3
C-H: CSCC=Cc1[c]ccc(Cl)c1 + hydrogen atom, [H]; 112.9
C-H: CSCC=Cc1c[c]cc(Cl)c1 + hydrogen atom, [H]; 112.8
C-H: CSCC=Cc1cc[c]c(Cl)c1 + hydrogen atom, [H]; 114.9
C-H: CSCC=Cc1[c]c(Cl)ccc1 + hydrogen atom, [H]; 114.7